Tautomers, computed (isolated molecules, 298.15 K, ±2 kJ/mol):

tautomer A,tautomer B,ΔH (A to B) (kJ/mol),ΔG (A to B) (kJ/mol),B at equilibrium (%)
C#CC1=C(O)CCC(CC)C1,C#CC1CC(CC)CCC1=O,-4.8,-5.4,90
C#CC1CC(CC)CC=C1O,C#CC1CC(CC)CCC1=O,-38.7,-39.2,>99
C#CC1=C(O)CCC(CN)C1,C#CC1CC(CN)CCC1=O,-5.1,-5.4,90
C#CC1CC(CN)CC=C1O,C#CC1CC(CN)CCC1=O,-38.5,-38.8,>99
C#CC1=C(O)CCC(Cc2ccccc2)C1,C#CC1CC(Cc2ccccc2)CCC1=O,-5.2,-5.6,91
C#CC1CC(Cc2ccccc2)CC=C1O,C#CC1CC(Cc2ccccc2)CCC1=O,-38.7,-39.1,>99
C#CC1=C(O)CCC(Cl)C1,C#CC1CC(Cl)CCC1=O,-3.3,-3.7,81
C#CC1CC(Cl)CC=C1O,C#CC1CC(Cl)CCC1=O,-37.9,-38.1,>99